## Proton affinities (calculated, gas phase, 298.15 K, from a machine-learned potential, ±0.4 kcal/mol)

### CC[SiH2]C(=O)OC

| ion formed | atom | proton affinity (kcal/mol) |
| --- | --- | --- |
| CC[SiH2]C(=[OH+])OC | O | 200.6 |

### CN(C)C[SiH3]

| ion formed | atom | proton affinity (kcal/mol) |
| --- | --- | --- |
| C[NH+](C)C[SiH3] | N | 227.5 |

### CN(C)[SiH2]CN

| ion formed | atom | proton affinity (kcal/mol) |
| --- | --- | --- |
| C[NH+](C)[SiH2]CN | N | 230.9 |
| CN(C)[SiH2]C[NH3+] | N | 225.3 |

### COC[SiH2]C

| ion formed | atom | proton affinity (kcal/mol) |
| --- | --- | --- |
| C[OH+]C[SiH2]C | O | 194.6 |

### COC[SiH2]C(C)=O

| ion formed | atom | proton affinity (kcal/mol) |
| --- | --- | --- |
| COC[SiH2]C(C)=[OH+] | O | 212.3 |

### COC[SiH2]C(N)=O

| ion formed | atom | proton affinity (kcal/mol) |
| --- | --- | --- |
| COC[SiH2]C(N)=[OH+] | O | 220.6 |

### CO[SiH2]CC#N

| ion formed | atom | proton affinity (kcal/mol) |
| --- | --- | --- |
| CO[SiH2]CC#[NH+] | N | 195.5 |
| C[OH+][SiH2]CC#N | O | 187.0 |